Conformers (computed, isolated molecules, atoms numbered as in the SMILES, hydrogens last, from a machine-learned potential, ±0.1 kcal/mol):

N#Cc1ccc(C/C=C/c2ccc(N)cc2)cc1:

conformer  shape                                                                         relative energy (kcal/mol)
1          C5-C6-C7-C8 -52°; C6-C7-C8-C9 118°; C8-C9-C10-C11 6°; C12-C13-N14-H27 157°    0.00
2          C5-C6-C7-C8 129°; C6-C7-C8-C9 118°; C8-C9-C10-C11 4°; C12-C13-N14-H27 -27°    0.01
3          C5-C6-C7-C8 -52°; C6-C7-C8-C9 118°; C8-C9-C10-C11 -176°; C12-C13-N14-H27 26°  0.01
4          C5-C6-C7-C8 134°; C6-C7-C8-C9 116°; C8-C9-C10-C11 -7°; C12-C13-N14-H27 26°    0.03
5          C5-C6-C7-C8 90°; C6-C7-C8-C9 1°; C8-C9-C10-C11 12°; C12-C13-N14-H27 -158°     0.22

N#Cc1ccc(C/C=C\c2ccc(N)cc2)cc1:

conformer  shape                                                                          relative energy (kcal/mol)
1          C5-C6-C7-C8 -22°; C6-C7-C8-C9 103°; C8-C9-C10-C11 -35°; C12-C13-N14-H27 -157°  0.00
2          C5-C6-C7-C8 -25°; C6-C7-C8-C9 105°; C8-C9-C10-C11 147°; C12-C13-N14-H27 -158°  0.06
3          C5-C6-C7-C8 58°; C6-C7-C8-C9 -132°; C8-C9-C10-C11 142°; C12-C13-N14-H27 -26°   0.54
4          C5-C6-C7-C8 84°; C6-C7-C8-C9 -131°; C8-C9-C10-C11 143°; C12-C13-N14-H27 -157°  0.69

N#Cc1ccc(C/C=C\c2ccco2)cc1:

conformer  shape                                                   relative energy (kcal/mol)
1          C5-C6-C7-C8 116°; C6-C7-C8-C9 104°; C8-C9-C10-C11 176°  0.00
2          C5-C6-C7-C8 107°; C6-C7-C8-C9 106°; C8-C9-C10-C11 174°  0.01
3          C5-C6-C7-C8 101°; C6-C7-C8-C9 104°; C8-C9-C10-C11 177°  0.04

NC(=O)/C=C\CC(F)(F)F:

conformer  shape                                                                      relative energy (kcal/mol)
1          H11-N1-C2-O3 -171°; N1-C2-C4-C5 -170°; C4-C5-C6-C7 153°; C5-C6-C7-F8 180°  0.00
2          H11-N1-C2-O3 7°; N1-C2-C4-C5 168°; C4-C5-C6-C7 -139°; C5-C6-C7-F8 61°      0.04
3          H11-N1-C2-O3 9°; N1-C2-C4-C5 -47°; C4-C5-C6-C7 110°; C5-C6-C7-F8 -63°      1.25
4          H11-N1-C2-O3 -11°; N1-C2-C4-C5 45°; C4-C5-C6-C7 136°; C5-C6-C7-F8 -60°     3.22

NC(=O)/C=C/CCc1ccccc1:

conformer  shape                                                                                      relative energy (kcal/mol)
1          H14-N1-C2-O3 7°; N1-C2-C4-C5 179°; C4-C5-C6-C7 108°; C5-C6-C7-C8 -67°; C6-C7-C8-C9 93°     0.00
2          H14-N1-C2-O3 8°; N1-C2-C4-C5 176°; C4-C5-C6-C7 108°; C5-C6-C7-C8 -65°; C6-C7-C8-C9 94°     0.01
3          H14-N1-C2-O3 -4°; N1-C2-C4-C5 -180°; C4-C5-C6-C7 118°; C5-C6-C7-C8 180°; C6-C7-C8-C9 -87°  0.49
4          H14-N1-C2-O3 -178°; N1-C2-C4-C5 180°; C4-C5-C6-C7 -1°; C5-C6-C7-C8 180°; C6-C7-C8-C9 89°   0.56
5          H14-N1-C2-O3 -173°; N1-C2-C4-C5 -178°; C4-C5-C6-C7 118°; C5-C6-C7-C8 64°; C6-C7-C8-C9 82°  0.62

NC(=O)/C=C/C[SiH3]:

conformer  shape                                                   relative energy (kcal/mol)
1          H8-N1-C2-O3 -176°; N1-C2-C4-C5 180°; C4-C5-C6-Si7 104°  0.00
2          H8-N1-C2-O3 -10°; N1-C2-C4-C5 21°; C4-C5-C6-Si7 106°    1.41
3          H8-N1-C2-O3 0°; N1-C2-C4-C5 180°; C4-C5-C6-Si7 0°       1.73
4          H8-N1-C2-O3 158°; N1-C2-C4-C5 -24°; C4-C5-C6-Si7 -6°    3.27